Enthalpies of homolysis (computed, gas phase, 298.15 K, machine-learned potential, ±2 kJ/mol)

BrCC=Cc1cccc(-c2ccccc2)c1

bond	radicals formed	enthalpy of homolysis (kJ/mol)
C-Br	[Br] + [CH2]C=Cc1cccc(-c2ccccc2)c1	217.8
C-C	[CH2]Br + [CH]=Cc1cccc(-c2ccccc2)c1	428.0
C-C	[CH]=CCBr + [c]1cccc(-c2ccccc2)c1	491.9
C-C	BrCC=Cc1c[c]ccc1 + [c]1ccccc1	494.0
C-H	Br[CH]C=Cc1cccc(-c2ccccc2)c1 + [H]	344.3
C-H	BrC[C]=Cc1cccc(-c2ccccc2)c1 + [H]	448.6
C-H	BrCC=[C]c1cccc(-c2ccccc2)c1 + [H]	438.3
C-H	BrCC=Cc1[c]ccc(-c2ccccc2)c1 + [H]	474.0
C-H	BrCC=Cc1c[c]cc(-c2ccccc2)c1 + [H]	471.7
C-H	BrCC=Cc1cc[c]c(-c2ccccc2)c1 + [H]	472.5
C-H	BrCC=Cc1cccc(-c2[c]cccc2)c1 + [H]	470.7
C-H	BrCC=Cc1cccc(-c2c[c]ccc2)c1 + [H]	471.3
C-H	BrCC=Cc1cccc(-c2cc[c]cc2)c1 + [H]	472.7
C-H	BrCC=Cc1[c]c(-c2ccccc2)ccc1 + [H]	468.6

CC(=O)N(C)CC1CC1

bond	radicals formed	enthalpy of homolysis (kJ/mol)
C-C	[CH3] + CN([C]=O)CC1CC1	359.3
C-N	C[C]=O + C[N]CC1CC1	377.8
C-N	CC(=O)[N]CC1CC1 + [CH3]	371.1
C-N	C[N]C(C)=O + [CH2]C1CC1	364.2
C-C	[CH2]N(C)C(C)=O + [CH]1CC1	378.8
C-H	[CH2]C(=O)N(C)CC1CC1 + [H]	413.5
C-H	[CH2]N(CC1CC1)C(C)=O + [H]	384.2
C-H	CC(=O)N(C)[CH]C1CC1 + [H]	392.8
C-H	CC(=O)N(C)C[C]1CC1 + [H]	444.4
C-H	CC(=O)N(C)CC1[CH]C1 + [H]	454.5

CSN1CCOC(C2CC2)C1

bond	radicals formed	enthalpy of homolysis (kJ/mol)
C-S	[CH3] + [S]N1CCOC(C2CC2)C1	243.5
N-S	C[S] + C1COC(C2CC2)C[N]1	258.3
C-C	CSN1C[CH]OCC1 + [CH]1CC1	412.7
C-H	[CH2]SN1CCOC(C2CC2)C1 + [H]	394.1
C-H	CSN1[CH]COC(C2CC2)C1 + [H]	392.7
C-H	CSN1C[CH]OC(C2CC2)C1 + [H]	407.0
C-H	CSN1CCO[C](C2CC2)C1 + [H]	397.3
C-H	CSN1CCOC([C]2CC2)C1 + [H]	451.3
C-H	CSN1CCOC(C2[CH]C2)C1 + [H]	457.1
C-H	CSN1[CH]C(C2CC2)OCC1 + [H]	392.6

C#CCOC(=O)c1cccc(C(N)=O)c1

bond	radicals formed	enthalpy of homolysis (kJ/mol)
C-C	[C]#C + [CH2]OC(=O)c1cccc(C(N)=O)c1	507.6
C-O	C#C[CH2] + NC(=O)c1cccc(C([O])=O)c1	315.0
C-O	C#CC[O] + NC(=O)c1cccc([C]=O)c1	422.2
C-C	C#CCO[C]=O + NC(=O)c1c[c]ccc1	454.4
C-C	C#CCOC(=O)c1c[c]ccc1 + N[C]=O	422.1
C-N	C#CCOC(=O)c1cccc([C]=O)c1 + [NH2]	413.6
C-H	[C]#CCOC(=O)c1cccc(C(N)=O)c1 + [H]	560.1
C-H	C#C[CH]OC(=O)c1cccc(C(N)=O)c1 + [H]	366.0
C-H	C#CCOC(=O)c1[c]ccc(C(N)=O)c1 + [H]	477.9
C-H	C#CCOC(=O)c1c[c]cc(C(N)=O)c1 + [H]	473.7
C-H	C#CCOC(=O)c1cc[c]c(C(N)=O)c1 + [H]	467.8
N-H	C#CCOC(=O)c1cccc(C([NH])=O)c1 + [H]	465.0
C-H	C#CCOC(=O)c1[c]c(C(N)=O)ccc1 + [H]	468.3